Calculated proton affinities (gas phase, 298.15 K, ±0.02 eV)

S=C=NCc1ccco1:

ion formed	atom	proton affinity (eV)
S=C=[NH+]Cc1ccco1	N	8.484
[SH+]=C=NCc1ccco1	S	8.319

C#CCNCN:

ion formed	atom	proton affinity (eV)
C#CC[NH2+]CN	N	9.691
C#CCNC[NH3+]	N	9.679

C#Cc1cccc(OCCc2ccccc2)c1:

ion formed	atom	proton affinity (eV)
C#Cc1cccc([OH+]CCc2ccccc2)c1	O	8.606

CN(C)N1CC(N)CC1=O:

ion formed	atom	proton affinity (eV)
C[NH+](C)N1CC(N)CC1=O	N	9.791
CN(C)N1CC(N)CC1=[OH+]	O	9.672
CN(C)N1CC([NH3+])CC1=O	N	9.319